# Vibrations of CC(=O)O[C@H](C#N)C[N+](=O)[O-], C5H6N2O4, computed (isolated molecules, harmonic)

Harmonic vibrations (cm^-1): 33, 41, 53, 82, 99, 116, 199, 216, 288, 353, 397, 450, 537, 561, 605, 619, 683, 730, 854, 937, 963, 994, 1026, 1075, 1113, 1143, 1243, 1252, 1296, 1385, 1390, 1410, 1415, 1472, 1480, 1487, 1627, 1831, 2299, 3070, 3107, 3120, 3146, 3186, 3189
Zero-point energy: 3.259 eV
Entropy at 298.15 K (vibrations below 60 cm^-1 counted as 60): 449.8 J/(mol K)
Rotational constants (GHz): 1.385, 0.850, 0.615